Conformers, calculated (isolated molecules, atoms numbered as in the SMILES, hydrogens last, from a machine-learned potential, ±0.1 kcal/mol)

C=C[C@H](O/C=C\c1ccco1)C(=C)C

conformer: shape, energy above the lowest (kcal/mol)
1: C1-C2-C3-O4 -2°; C2-C3-O4-C5 170°; C3-O4-C5-C6 158°; C5-C6-C7-C8 0°; C2-C3-C12-C13 -108°, 0.00
2: C1-C2-C3-O4 7°; C2-C3-O4-C5 79°; C3-O4-C5-C6 -161°; C5-C6-C7-C8 -2°; C2-C3-C12-C13 -104°, 0.51
3: C1-C2-C3-O4 -123°; C2-C3-O4-C5 71°; C3-O4-C5-C6 -175°; C5-C6-C7-C8 0°; C2-C3-C12-C13 -11°, 1.24
4: C1-C2-C3-O4 -127°; C2-C3-O4-C5 62°; C3-O4-C5-C6 168°; C5-C6-C7-C8 -3°; C2-C3-C12-C13 102°, 1.26
5: C1-C2-C3-O4 -126°; C2-C3-O4-C5 68°; C3-O4-C5-C6 180°; C5-C6-C7-C8 -1°; C2-C3-C12-C13 -117°, 1.47

C=C[C@H](O/C=C/c1ccco1)C(C)=O

1: C1-C2-C3-O4 4°; C2-C3-O4-C5 169°; C3-O4-C5-C6 2°; C5-C6-C7-C8 -179°; C2-C3-C12-C13 89°, 0.00
2: C1-C2-C3-O4 -142°; C2-C3-O4-C5 171°; C3-O4-C5-C6 1°; C5-C6-C7-C8 -178°; C2-C3-C12-C13 81°, 1.01
3: C1-C2-C3-O4 5°; C2-C3-O4-C5 80°; C3-O4-C5-C6 -167°; C5-C6-C7-C8 -177°; C2-C3-C12-C13 103°, 1.69
4: C1-C2-C3-O4 -153°; C2-C3-O4-C5 73°; C3-O4-C5-C6 -2°; C5-C6-C7-C8 179°; C2-C3-C12-C13 88°, 2.17
5: C1-C2-C3-O4 -138°; C2-C3-O4-C5 173°; C3-O4-C5-C6 174°; C5-C6-C7-C8 -179°; C2-C3-C12-C13 83°, 2.86

C=C[C@H](O/C=C\c1ccco1)[Si](C)(C)C

1: C1-C2-C3-O4 12°; C2-C3-O4-C5 75°; C3-O4-C5-C6 177°; C5-C6-C7-C8 1°; C2-C3-Si12-C13 -57°, 0.00
2: C1-C2-C3-O4 -137°; C2-C3-O4-C5 67°; C3-O4-C5-C6 -180°; C5-C6-C7-C8 -1°; C2-C3-Si12-C13 178°, 0.70
3: C1-C2-C3-O4 -136°; C2-C3-O4-C5 67°; C3-O4-C5-C6 175°; C5-C6-C7-C8 2°; C2-C3-Si12-C13 56°, 0.70
4: C1-C2-C3-O4 -138°; C2-C3-O4-C5 68°; C3-O4-C5-C6 -173°; C5-C6-C7-C8 179°; C2-C3-Si12-C13 179°, 2.62

C=C[C@H](O/C=C/c1cccs1)C(C)(C)C

1: C1-C2-C3-O4 9°; C2-C3-O4-C5 81°; C3-O4-C5-C6 -8°; C5-C6-C7-C8 -179°; C2-C3-C12-C13 -175°, 0.00
2: C1-C2-C3-O4 -122°; C2-C3-O4-C5 72°; C3-O4-C5-C6 -171°; C5-C6-C7-C8 -178°; C2-C3-C12-C13 -180°, 0.13
3: C1-C2-C3-O4 -125°; C2-C3-O4-C5 67°; C3-O4-C5-C6 -166°; C5-C6-C7-C8 -174°; C2-C3-C12-C13 60°, 0.16
4: C1-C2-C3-O4 10°; C2-C3-O4-C5 76°; C3-O4-C5-C6 180°; C5-C6-C7-C8 174°; C2-C3-C12-C13 -175°, 0.17
5: C1-C2-C3-O4 11°; C2-C3-O4-C5 80°; C3-O4-C5-C6 -7°; C5-C6-C7-C8 -31°; C2-C3-C12-C13 -56°, 0.65